# Bond strengths (calculated, isolated molecules, 298.15 K, from a machine-learned potential, ±0.4 kcal/mol)

## Brc1noc(Br)n1

{"bond": "C-Br", "radicals_formed": "bromine atom, [Br] + Brc1n[c]no1", "bond_dissociation_enthalpy_kcal_per_mol": 83.8}
{"bond": "C-Br", "radicals_formed": "Brc1n[c]on1 + bromine atom, [Br]", "bond_dissociation_enthalpy_kcal_per_mol": 83.9}

## CN(C)C1C=CCC=C1

{"bond": "C-N", "radicals_formed": "C[N]C + [CH]1C=CCC=C1", "bond_dissociation_enthalpy_kcal_per_mol": 54.7}
{"bond": "C-H", "radicals_formed": "CN(C)[C]1C=CCC=C1 + hydrogen atom, [H]", "bond_dissociation_enthalpy_kcal_per_mol": 72.8}
{"bond": "C-H", "radicals_formed": "CN(C)C1C=C[CH]C=C1 + hydrogen atom, [H]", "bond_dissociation_enthalpy_kcal_per_mol": 76.0}
{"bond": "C-N", "radicals_formed": "methyl radical, [CH3] + C[N]C1C=CCC=C1", "bond_dissociation_enthalpy_kcal_per_mol": 79.7}
{"bond": "C-H", "radicals_formed": "[CH2]N(C)C1C=CCC=C1 + hydrogen atom, [H]", "bond_dissociation_enthalpy_kcal_per_mol": 91.1}
{"bond": "C-H", "radicals_formed": "CN(C)C1C=[C]CC=C1 + hydrogen atom, [H]", "bond_dissociation_enthalpy_kcal_per_mol": 108.8}
{"bond": "C-H", "radicals_formed": "CN(C)C1[C]=CCC=C1 + hydrogen atom, [H]", "bond_dissociation_enthalpy_kcal_per_mol": 109.1}

## CC(S)Cl

{"bond": "C-S", "radicals_formed": "C[CH]Cl + sulfanyl radical, [SH]", "bond_dissociation_enthalpy_kcal_per_mol": 70.6}
{"bond": "C-Cl", "radicals_formed": "C[CH]S + chlorine atom, [Cl]", "bond_dissociation_enthalpy_kcal_per_mol": 77.3}
{"bond": "C-C", "radicals_formed": "methyl radical, [CH3] + S[CH]Cl", "bond_dissociation_enthalpy_kcal_per_mol": 84.5}
{"bond": "S-H", "radicals_formed": "CC([S])Cl + hydrogen atom, [H]", "bond_dissociation_enthalpy_kcal_per_mol": 88.1}
{"bond": "C-H", "radicals_formed": "C[C](S)Cl + hydrogen atom, [H]", "bond_dissociation_enthalpy_kcal_per_mol": 92.2}
{"bond": "C-H", "radicals_formed": "[CH2]C(S)Cl + hydrogen atom, [H]", "bond_dissociation_enthalpy_kcal_per_mol": 102.0}